## Effects of one substituent (computed, gas phase, 298.15 K, ±1.9 kJ/mol)

### Deprotonation enthalpy

substituent: molecule; product; deprotonation enthalpy (kJ/mol)
H: NC(=S)NC1CC1; NC(=S)[N-]C1CC1; 1446
4-(trifluoromethyl)phenyl: FC(F)(F)c1ccc(NC(=S)NC2CC2)cc1; FC(F)(F)c1ccc(NC(=S)[N-]C2CC2)cc1; 1381
oxiranyl: S=C(NC1CC1)NC1CO1; S=C([N-]C1CC1)NC1CO1; 1430
nitro: O=[N+]([O-])NC(=S)NC1CC1; O=[N+]([O-])NC(=S)[N-]C1CC1; 1392
2-oxopropyl: CC(=O)CNC(=S)NC1CC1; CC(=O)CNC(=S)[N-]C1CC1; 1429

### Hydrogenation of the C=O bond with [H][H]

substituent: molecule; product; reaction enthalpy (kJ/mol)
carboxy: O=C(O)CC(=O)c1ccc([N+](=O)[O-])cc1; O=C(O)CC(O)c1ccc([N+](=O)[O-])cc1; -78
acetoxy: CC(=O)OCC(=O)c1ccc([N+](=O)[O-])cc1; CC(=O)OCC(O)c1ccc([N+](=O)[O-])cc1; -71
dihydroxyboryl: O=C(CB(O)O)c1ccc([N+](=O)[O-])cc1; O=[N+]([O-])c1ccc(C(O)CB(O)O)cc1; -50
H: CC(=O)c1ccc([N+](=O)[O-])cc1; CC(O)c1ccc([N+](=O)[O-])cc1; -57
cyclobutyl: O=C(CC1CCC1)c1ccc([N+](=O)[O-])cc1; O=[N+]([O-])c1ccc(C(O)CC2CCC2)cc1; -58

### Proton affinity

substituent: molecule; product; proton affinity (kJ/mol)
methylthio: CSN1CCCCC1; CS[NH+]1CCCCC1; 933
methoxy: CON1CCCCC1; CO[NH+]1CCCCC1; 932
aminomethyl: NCN1CCCCC1; NC[NH+]1CCCCC1; 986
methyl: CN1CCCCC1; C[NH+]1CCCCC1; 969
trifluoromethyl: FC(F)(F)N1CCCCC1; FC(F)(F)[NH+]1CCCCC1; 869